## Electron affinities of radicals, calculated (isolated molecules, 298.15 K, from a machine-learned potential, ±0.6 kcal/mol)

| radical | anion | electron affinity (kcal/mol) |
| --- | --- | --- |
| [CH2]C(=O)Oc1cccc2ccc(O)cc12 | [CH2-]C(=O)Oc1cccc2ccc(O)cc12 | 53.7 |
| CC(C)(C)[CH]C(=O)SCC(F)F | CC(C)(C)[CH-]C(=O)SCC(F)F | 55.9 |
| CC(=O)Oc1cccc2ccc([O])cc12 | CC(=O)Oc1cccc2ccc([O-])cc12 | 60.5 |